## Isomers of C11H13ClN6O5, calculated (gas phase, 298.15 K, ±1.4 kJ/mol)

isomer	relative enthalpy (kJ/mol)
CC(=O)[C@@H](O)[C@@H](Cl)c1c(/C=C/Nc2nnoc2NN)noc1O	28.7
CC(=O)[C@@H](O)[C@H](Cl)c1c(/C=C/Nc2nnoc2NN)noc1O	20.5
CC(=O)[C@@H](O)[C@@H](Cl)c1c(/C=C\Nc2nnoc2NN)noc1O	8.4
CC(=O)[C@@H](O)[C@H](Cl)c1c(/C=C\Nc2nnoc2NN)noc1O	0.0